**Conformers (calculated, isolated molecules, atoms numbered as in the SMILES, hydrogens last, machine-learned potential, ±0.004 eV)**

**N[C@@]12CCCS[C@@H]1[C@@H](Sc1ccnnc1CCO)CCCN2**

| conformer | shape | relative energy (eV) |
| --- | --- | --- |
| 1 | H23-N1-C2-C3 -68°; C7-C8-S9-C10 -66°; C8-S9-C10-C11 111°; N14-C15-C16-C17 -56°; C15-C16-C17-O18 71°; N1 on C2 equatorial; N22 on C2 axial; C8 on C7 equatorial; hydrogen bond O18-H···N14 2.04 Å | 0.000 |
| 2 | H23-N1-C2-C3 -66°; C7-C8-S9-C10 -68°; C8-S9-C10-C11 -5°; N14-C15-C16-C17 89°; C15-C16-C17-O18 177°; N1 on C2 equatorial; N22 on C2 axial; C8 on C7 equatorial | 0.004 |
| 3 | H23-N1-C2-C3 -61°; C7-C8-S9-C10 -165°; C8-S9-C10-C11 -113°; N14-C15-C16-C17 56°; C15-C16-C17-O18 55°; N1 on C2 equatorial; N22 on C2 axial; C8 on C7 equatorial | 0.095 |
| 4 | H23-N1-C2-C3 -57°; C7-C8-S9-C10 57°; C8-S9-C10-C11 79°; N14-C15-C16-C17 90°; C15-C16-C17-O18 60°; N1 on C2 equatorial; N22 on C2 axial; C8 on C7 equatorial | 0.123 |
| 5 | H23-N1-C2-C3 -54°; C7-C8-S9-C10 -63°; C8-S9-C10-C11 102°; N14-C15-C16-C17 -57°; C15-C16-C17-O18 -66°; N1 on C2 equatorial; N22 on C2 axial; C8 on C7 equatorial | 0.215 |

**N[C@@]12CCCS[C@@H]1[C@H](Sc1ccnnc1CCO)CCCN2**

| conformer | shape | relative energy (eV) |
| --- | --- | --- |
| 1 | H23-N1-C2-C3 -59°; C7-C8-S9-C10 50°; C8-S9-C10-C11 45°; N14-C15-C16-C17 -17°; C15-C16-C17-O18 68°; N1 on C2 equatorial; N22 on C2 axial; C8 on C7 equatorial; hydrogen bond O18-H···N14 2.08 Å | 0.000 |
| 2 | H23-N1-C2-C3 -179°; C7-C8-S9-C10 147°; C8-S9-C10-C11 104°; N14-C15-C16-C17 -10°; C15-C16-C17-O18 66°; N1 on C2 equatorial; N22 on C2 axial; C8 on C7 equatorial; hydrogen bond O18-H···N14 2.10 Å | 0.057 |
| 3 | H23-N1-C2-C3 -60°; C7-C8-S9-C10 52°; C8-S9-C10-C11 54°; N14-C15-C16-C17 91°; C15-C16-C17-O18 61°; N1 on C2 equatorial; N22 on C2 axial; C8 on C7 equatorial | 0.104 |
| 4 | H23-N1-C2-C3 -179°; C7-C8-S9-C10 59°; C8-S9-C10-C11 60°; N14-C15-C16-C17 86°; C15-C16-C17-O18 62°; N1 on C2 equatorial; N22 on C2 axial; C8 on C7 equatorial | 0.121 |
| 5 | H23-N1-C2-C3 157°; C7-C8-S9-C10 127°; C8-S9-C10-C11 126°; N14-C15-C16-C17 107°; C15-C16-C17-O18 174°; hydrogen bond O18-H···N1 2.05 Å | 0.147 |

**N[C@@]12CCCS[C@H]1[C@@H](Sc1ccnnc1CCO)CCCN2**

| conformer | shape | relative energy (eV) |
| --- | --- | --- |
| 1 | H23-N1-C2-C3 173°; C7-C8-S9-C10 -109°; C8-S9-C10-C11 21°; N14-C15-C16-C17 -91°; C15-C16-C17-O18 -178°; N1 on C2 axial; N22 on C2 equatorial; C8 on C7 equatorial | 0.000 |
| 2 | H23-N1-C2-C3 -70°; C7-C8-S9-C10 -161°; C8-S9-C10-C11 7°; N14-C15-C16-C17 -8°; C15-C16-C17-O18 65°; N1 on C2 axial; N22 on C2 equatorial; C8 on C7 equatorial; hydrogen bond O18-H···N14 2.10 Å | 0.003 |
| 3 | H23-N1-C2-C3 172°; C7-C8-S9-C10 -79°; C8-S9-C10-C11 -38°; N14-C15-C16-C17 -88°; C15-C16-C17-O18 -61°; N1 on C2 axial; N22 on C2 equatorial; C8 on C7 equatorial | 0.016 |
| 4 | H23-N1-C2-C3 -70°; C7-C8-S9-C10 86°; C8-S9-C10-C11 -2°; N14-C15-C16-C17 8°; C15-C16-C17-O18 -65°; N1 on C2 axial; N22 on C2 equatorial; C8 on C7 equatorial; hydrogen bond O18-H···N14 2.09 Å | 0.025 |
| 5 | H23-N1-C2-C3 47°; C7-C8-S9-C10 -162°; C8-S9-C10-C11 8°; N14-C15-C16-C17 91°; C15-C16-C17-O18 178°; N1 on C2 axial; N22 on C2 equatorial; C8 on C7 equatorial | 0.110 |

**N[C@@]12CCCS[C@H]1[C@H](Sc1ccnnc1CCO)CCCN2**

| conformer | shape | relative energy (eV) |
| --- | --- | --- |
| 1 | H23-N1-C2-C3 -77°; C7-C8-S9-C10 166°; C8-S9-C10-C11 -8°; N14-C15-C16-C17 -7°; C15-C16-C17-O18 65°; N1 on C2 axial; N22 on C2 equatorial; C8 on C7 equatorial; hydrogen bond O18-H···N14 2.10 Å | 0.000 |
| 2 | H23-N1-C2-C3 -69°; C7-C8-S9-C10 78°; C8-S9-C10-C11 -130°; N14-C15-C16-C17 -26°; C15-C16-C17-O18 71°; N1 on C2 axial; N22 on C2 equatorial; C8 on C7 equatorial; hydrogen bond O18-H···N14 2.05 Å | 0.059 |
| 3 | H23-N1-C2-C3 -77°; C7-C8-S9-C10 -173°; C8-S9-C10-C11 124°; N14-C15-C16-C17 24°; C15-C16-C17-O18 -70°; N1 on C2 axial; N22 on C2 equatorial; C8 on C7 equatorial; hydrogen bond O18-H···N14 2.07 Å | 0.066 |
| 4 | H23-N1-C2-C3 -55°; C7-C8-S9-C10 80°; C8-S9-C10-C11 25°; N14-C15-C16-C17 5°; C15-C16-C17-O18 -64°; hydrogen bond O18-H···N14 2.10 Å | 0.208 |
| 5 | H23-N1-C2-C3 164°; C7-C8-S9-C10 171°; C8-S9-C10-C11 117°; N14-C15-C16-C17 35°; C15-C16-C17-O18 178°; N1 on C2 axial; N22 on C2 equatorial; C8 on C7 equatorial | 0.238 |

**N[C@@]12CCCS[C@@H]1CNCC2**

| conformer | shape | relative energy (eV) |
| --- | --- | --- |
| 1 | H12-N1-C2-C3 170°; N1 on C2 axial; C11 on C2 equatorial; C8 on C7 axial; N1 on C2 equatorial; C3 on C2 axial; S6 on C7 equatorial | 0.000 |
| 2 | H12-N1-C2-C3 68°; N1 on C2 axial; C11 on C2 equatorial; C8 on C7 axial; N1 on C2 equatorial; C3 on C2 axial; S6 on C7 equatorial | 0.124 |
| 3 | H12-N1-C2-C3 -56° | 0.225 |
| 4 | H12-N1-C2-C3 65°; hydrogen bond N1-H···N9 2.30 Å | 0.289 |

**N[C@@]12CCCS[C@H]1CNCC2**

| conformer | shape | relative energy (eV) |
| --- | --- | --- |
| 1 | H12-N1-C2-C3 -69°; N1 on C2 axial; C11 on C2 equatorial; C8 on C7 equatorial; N1 on C2 axial; C3 on C2 equatorial; S6 on C7 equatorial | 0.000 |
| 2 | H12-N1-C2-C3 72°; N1 on C2 axial; C11 on C2 equatorial; C8 on C7 equatorial; N1 on C2 axial; C3 on C2 equatorial; S6 on C7 equatorial | 0.132 |
| 3 | H12-N1-C2-C3 71°; N1 on C2 axial; C11 on C2 equatorial; C8 on C7 equatorial; N1 on C2 axial; C3 on C2 equatorial; S6 on C7 equatorial | 0.145 |
| 4 | H12-N1-C2-C3 171° | 0.199 |
| 5 | H12-N1-C2-C3 51° | 0.199 |